Isomers of C3H8N2O2, calculated (isolated molecules, 298.15 K, machine-learned potential, ±0.3 kcal/mol)

isomer: ΔH relative to the lowest isomer listed (kcal/mol)
- NC(=O)C[C@H](N)O: 0.0
- C[C@H](N)C[N+](=O)[O-]: 77.2